## Calculated weakest bonds (isolated molecules, 298.15 K, from a machine-learned potential, ±0.5 kcal/mol)

molecule: weakest bond; bond dissociation enthalpy (kcal/mol)
O=C(CC(O)CC1CC1)OO: O-O; 46.7